# Computed geometry (isolated molecules, Å, at the energy minimum)

28
C11H12O4S
H 0.61 3.15 -2.10
C 0.81 1.37 -0.11
O 1.86 -1.35 0.66
C -1.04 -3.50 1.44
S -1.80 3.66 -2.25
O -2.91 3.29 -1.34
C -0.32 2.91 -1.61
C -0.60 -4.69 0.88
H -0.63 -1.43 1.80
H -2.13 5.99 -2.18
C 1.44 -3.60 0.19
H 2.41 -3.61 -0.28
C 0.64 -4.73 0.25
O 0.50 0.53 0.91
C -0.41 2.04 -0.61
H -0.40 5.60 -2.39
H -1.37 1.81 -0.16
O 1.93 1.55 -0.53
H 1.29 -0.49 2.44
H -1.18 5.43 -0.78
C 1.59 -0.22 1.43
H 2.49 0.38 1.41
C 0.99 -2.41 0.77
C -0.25 -2.35 1.39
H -2.00 -3.45 1.92
H -1.22 -5.57 0.92
C -1.32 5.35 -1.85
H 1.00 -5.65 -0.20
SMILES: C[S@](=O)/C=C/C(=O)OCOc1ccccc1

29
C8H16O3SSi
C 0.68 0.30 -1.79
O -1.62 -0.03 -0.47
H -0.07 1.94 1.72
C -1.98 1.16 2.09
C -0.88 1.32 1.36
C 3.22 -1.08 -0.84
O 0.43 0.92 -0.50
Si 1.55 -1.37 -1.60
H -0.47 -2.63 -0.91
C -3.54 2.91 3.31
H -4.37 2.26 3.05
H -2.80 0.53 1.77
S -2.09 1.91 3.69
H 1.01 -3.46 -0.41
H 3.13 -0.60 0.13
H 0.43 -2.07 0.50
C -0.76 0.66 0.04
C 0.53 -2.49 -0.51
H -0.26 0.21 -2.33
H 1.32 1.01 -2.32
C 1.71 -2.09 -3.32
H 0.73 -2.27 -3.76
H -3.28 3.58 2.49
O -0.94 2.83 3.83
H 2.25 -3.04 -3.29
H 3.76 -2.02 -0.70
H 2.26 -1.42 -3.98
H 3.84 -0.43 -1.47
H -3.77 3.47 4.21
SMILES: C[S@](=O)/C=C/C(=O)OC[Si](C)(C)C